**Calculated conformers (isolated molecules, atoms numbered as in the SMILES, hydrogens last, from a machine-learned potential, ±0.4 kJ/mol)**

OCCCN(CCl)c1cnncc1C(F)(F)F:

conformer	shape	energy above the lowest (kJ/mol)
1	H18-O1-C2-C3 -168°; O1-C2-C3-C4 59°; C2-C3-C4-N5 58°; C3-C4-N5-C6 69°; C4-N5-C6-Cl7 64°	0.0
2	H18-O1-C2-C3 72°; O1-C2-C3-C4 61°; C2-C3-C4-N5 72°; C3-C4-N5-C6 -150°; C4-N5-C6-Cl7 -65°	3.1
3	H18-O1-C2-C3 -62°; O1-C2-C3-C4 -57°; C2-C3-C4-N5 -176°; C3-C4-N5-C6 104°; C4-N5-C6-Cl7 -68°	3.6
4	H18-O1-C2-C3 74°; O1-C2-C3-C4 57°; C2-C3-C4-N5 65°; C3-C4-N5-C6 75°; C4-N5-C6-Cl7 65°	4.6
5	H18-O1-C2-C3 179°; O1-C2-C3-C4 62°; C2-C3-C4-N5 172°; C3-C4-N5-C6 69°; C4-N5-C6-Cl7 65°	6.7

OCCCN(c1cccnc1)[C@]12CCS[C@H]1CCSC2:

conformer	shape	energy above the lowest (kJ/mol)
1	H21-O1-C2-C3 47°; O1-C2-C3-C4 -70°; C2-C3-C4-N5 67°; C3-C4-N5-C6 63°; C4-N5-C6-C7 -136°	0.0
2	H21-O1-C2-C3 40°; O1-C2-C3-C4 -66°; C2-C3-C4-N5 65°; C3-C4-N5-C6 75°; C4-N5-C6-C7 -109°	5.9
3	H21-O1-C2-C3 -179°; O1-C2-C3-C4 60°; C2-C3-C4-N5 63°; C3-C4-N5-C6 77°; C4-N5-C6-C7 -120°	8.3
4	H21-O1-C2-C3 62°; O1-C2-C3-C4 56°; C2-C3-C4-N5 57°; C3-C4-N5-C6 53°; C4-N5-C6-C7 48°	9.1
5	H21-O1-C2-C3 174°; O1-C2-C3-C4 175°; C2-C3-C4-N5 61°; C3-C4-N5-C6 -96°; C4-N5-C6-C7 -51°	10.1

OCCCN(c1cccnc1)[C@]12CCS[C@@H]1CCSC2:

conformer	shape	energy above the lowest (kJ/mol)
1	H21-O1-C2-C3 -65°; O1-C2-C3-C4 180°; C2-C3-C4-N5 -62°; C3-C4-N5-C6 -61°; C4-N5-C6-C7 121°; N5 on C12 axial; C13 on C12 equatorial; S15 on C16 equatorial	0.0
2	H21-O1-C2-C3 63°; O1-C2-C3-C4 63°; C2-C3-C4-N5 177°; C3-C4-N5-C6 54°; C4-N5-C6-C7 -127°; N5 on C12 axial; C13 on C12 equatorial; S15 on C16 equatorial	4.6
3	H21-O1-C2-C3 66°; O1-C2-C3-C4 65°; C2-C3-C4-N5 -165°; C3-C4-N5-C6 63°; C4-N5-C6-C7 -155°; N5 on C12 axial; C13 on C12 equatorial; S15 on C16 equatorial	6.1
4	H21-O1-C2-C3 -41°; O1-C2-C3-C4 65°; C2-C3-C4-N5 -69°; C3-C4-N5-C6 -59°; C4-N5-C6-C7 133°; N5 on C12 axial; C13 on C12 equatorial; S15 on C16 equatorial	8.8
5	H21-O1-C2-C3 -42°; O1-C2-C3-C4 69°; C2-C3-C4-N5 -64°; C3-C4-N5-C6 -71°; C4-N5-C6-C7 -50°	12.0